Geometry, calculated (isolated molecules, Å, at the energy minimum)

20
C9H8N2O
C 1.3389 -0.9444 0.4289
C -0.1399 0.9269 0.0964
H 1.0041 -1.2765 -2.2534
N 1.5931 1.5371 4.5616
H -2.9487 -0.9931 -2.2136
H -0.7891 1.5154 -0.5342
C 0.1557 1.3865 1.3698
O -1.0083 -1.1921 -3.5992
C 0.4277 -0.2593 -0.3881
H 2.3333 -1.0341 2.3271
H -2.4105 0.6938 -2.2319
C 1.6401 -0.4918 1.7012
H -0.2821 2.3044 1.7338
H 1.8028 -1.8485 0.0593
C 1.3462 1.1510 3.4978
N -0.9259 -0.7650 -2.4068
C -2.2020 -0.2996 -1.8446
C 1.0402 0.6746 2.1810
C 0.1972 -0.7912 -1.7244
H -2.1726 -0.2941 -0.7608

Structure: C/[N+]([O-])=C\c1ccc(C#N)cc1

22
C9H8F3NO
N -2.2219 -0.8393 1.4799
C -3.1845 -0.7649 2.5861
C -1.2569 0.0476 1.3981
H -0.8674 -1.5735 -0.8022
H -1.2456 0.7861 2.1835
C 0.8686 -0.6245 -1.6470
C 2.9117 0.5325 -2.5095
F 3.9893 -0.1687 -2.1250
H -3.1401 -1.7105 3.1167
H -4.1702 -0.6423 2.1487
H 0.9362 -1.3075 -2.4811
C -0.2416 0.1098 0.3691
C 1.7100 1.2954 -0.4532
F 2.5682 0.0809 -3.7195
F 3.3099 1.8016 -2.6544
H 2.4252 2.0992 -0.3605
C 0.7009 1.1454 0.4801
C -0.1462 -0.7793 -0.7115
H 0.6347 1.8375 1.3091
H -2.9470 0.0628 3.2466
C 1.7913 0.4064 -1.5220
O -2.4246 -1.7947 0.6680

Structure: C/[N+]([O-])=C/c1ccc(C(F)(F)F)cc1

19
C8H9NO
H 0.8922 1.6672 -1.4882
C -2.2212 1.1267 0.7155
O 0.2068 -2.2813 1.1447
H -1.3360 -0.7676 1.2398
H 1.8162 -0.3737 -0.8875
C -0.9634 2.4923 -0.8144
C 2.2436 -2.6339 0.1226
N 1.0685 -1.7850 0.3502
H -2.8599 3.0571 0.0248
C -1.2410 0.1417 0.6708
H 2.9412 -2.1512 -0.5545
C 0.9817 -0.6214 -0.2508
H -0.8513 3.4004 -1.3893
H -3.0946 0.9735 1.3334
C -0.1034 0.3284 -0.1286
C 0.0174 1.5163 -0.8685
C -2.0907 2.2992 -0.0193
H 1.8903 -3.5737 -0.2896
H 2.7036 -2.8148 1.0890

Structure: C/[N+]([O-])=C/c1ccccc1

19
C8H9NO
H 2.4454 0.7285 2.8940
C 2.3740 -0.3926 1.0625
C 1.8257 0.3830 2.0792
H -0.3762 -2.0682 -1.4886
H 0.0315 1.2735 2.8505
C -0.3317 0.2431 1.0103
C -1.9005 0.9393 -1.5734
C 0.4706 0.6940 2.0509
H 3.4236 -0.6488 1.0812
O -2.2393 -1.0561 -2.6742
C -0.5751 -1.0683 -1.1311
H -2.0765 1.3384 -2.5660
C 0.2132 -0.5172 -0.0313
N -1.5489 -0.4725 -1.7776
H -1.1012 1.4709 -1.0695
H -2.8206 0.9883 -0.9976
C 1.5745 -0.8429 0.0218
H -1.3913 0.4554 1.0253
H 2.0026 -1.4479 -0.7664

Structure: C/[N+]([O-])=C\c1ccccc1

16
C6H7NOS
H -1.8344 0.0743 3.5771
C -1.4587 -0.2375 2.6165
S -0.5229 0.8417 1.6801
H -2.2012 -2.2651 2.4404
C 0.3700 -0.1050 -0.7813
C -1.0021 -1.5103 0.7506
C -1.6387 -1.4530 2.0072
H 1.6444 0.3543 -2.9055
O 0.9550 2.0229 -0.2275
H 1.2359 2.0912 -2.7934
H -1.0134 -2.3695 0.0967
N 0.9658 1.0345 -1.0362
C -0.3499 -0.3348 0.4286
C 1.6916 1.2457 -2.2874
H 2.7196 1.4873 -2.0352
H 0.4390 -0.8767 -1.5307

Structure: C/[N+]([O-])=C/c1cccs1

16
C6H7NOS
C -0.2712 1.0847 0.7416
C -0.3163 0.1982 -0.3877
C -1.0501 0.4953 -1.5195
O 0.3294 1.8247 2.7990
C -0.9734 -0.5005 -2.5201
S 0.4689 -1.3341 -0.5820
H -1.6202 1.4073 -1.6109
H 0.6235 -1.1255 2.1332
N 0.3830 0.9493 1.8735
H -1.4781 -0.4424 -3.4714
H -0.8438 1.9981 0.6830
H 1.6316 -0.0546 3.1437
H 2.0228 -0.2880 1.4177
C 1.2257 -0.2202 2.1544
H 0.0524 -2.4411 -2.7061
C -0.1842 -1.5512 -2.1484

Structure: C/[N+]([O-])=C\c1cccs1